## Computed geometry (isolated molecules, Å, at the energy minimum)

20
C9H8ClNO
H 2.207 -2.075 2.815
H 3.338 -1.984 1.603
C 1.629 -0.957 1.224
H 1.342 0.368 -1.882
C -1.074 1.015 -2.631
O -0.895 1.109 -3.774
H -2.373 1.988 0.154
C 1.038 0.052 -0.891
Cl -3.810 0.243 -0.483
H 0.039 -1.031 2.662
C -2.543 1.497 -0.799
N 2.590 -1.506 2.078
H -1.621 0.003 1.197
C 0.326 -0.730 1.663
C -0.612 -0.130 0.833
C -1.272 0.928 -1.325
C 1.972 -0.556 -0.069
C -0.273 0.275 -0.459
H 2.983 -0.707 -0.425
H -2.994 2.198 -1.492

Structure: Nc1ccc(C(=C=O)CCl)cc1

29
C14H12N2O
H -1.339 -1.954 4.395
H -1.458 -0.451 -0.134
H -0.431 -2.741 -4.044
H -2.202 -0.050 3.074
C -1.158 -0.327 3.005
H 1.443 1.934 -2.208
C -0.833 -0.250 -0.994
C -0.782 1.564 1.379
N -0.128 -1.809 -4.275
C -0.857 -1.147 -2.055
C -0.061 -0.944 -3.179
O 1.293 3.937 -0.022
C 1.033 -0.050 2.132
C -0.289 0.375 2.174
C -0.008 1.825 0.110
C -0.675 -1.397 3.746
C 0.686 2.945 0.038
H -1.837 1.417 1.137
H -0.738 2.449 2.018
C -0.016 0.880 -1.021
H 0.710 -1.832 -4.832
C 1.420 -1.134 2.912
H 2.446 -1.478 2.888
H 1.391 0.363 -4.076
C 0.764 0.184 -3.212
H 1.750 0.444 1.492
C 0.786 1.073 -2.152
N 0.595 -1.811 3.713
H -1.505 -2.013 -2.007

Structure: Nc1ccc(C(=C=O)Cc2ccncc2)cc1

23
C10H8F3NO
F -1.292 -0.394 4.166
C 2.038 -0.316 -1.125
H 1.667 0.590 -4.242
C -0.908 -0.860 1.215
H 3.066 0.506 -3.349
H -1.806 -0.467 -1.329
H -0.490 -0.012 -3.355
F -1.938 1.637 3.812
H 3.118 -0.282 -1.067
H -0.401 -1.572 1.868
N 2.158 0.104 -3.511
H -1.881 -1.285 0.963
C -0.726 -0.426 -1.265
F -3.120 -0.029 3.111
C -0.103 -0.638 -0.037
C 1.407 -0.102 -2.353
H 1.797 -0.738 0.956
C -0.659 1.585 1.542
O -0.249 2.593 1.150
C 0.014 -0.165 -2.410
C 1.289 -0.578 0.013
C -1.120 0.429 1.982
C -1.864 0.419 3.264

Structure: Nc1ccc(CC(=C=O)C(F)(F)F)cc1

25
C11H11NO2
H 0.973 1.726 -2.965
C -0.035 0.296 -1.727
C -1.149 -1.392 -0.214
H -0.407 0.547 1.833
C 2.337 0.746 -1.625
C -2.055 0.157 3.227
C 2.450 -0.214 -0.621
H 4.230 1.456 -1.464
O -1.190 -0.968 3.073
C 0.071 -0.669 -0.726
H -1.004 0.508 -2.162
C -3.201 -0.218 0.503
H 1.438 -1.649 0.602
C 1.329 -0.909 -0.181
H -3.112 -0.082 3.249
H -0.843 -2.301 0.308
H -1.784 -1.697 -1.046
C -1.310 -0.035 1.985
C 1.076 0.991 -2.177
O -4.308 0.065 0.278
H 3.420 -0.422 -0.186
H -1.721 0.900 3.938
N 3.468 1.401 -2.119
H 3.277 2.299 -2.530
C -1.949 -0.535 0.748

Structure: Nc1ccc(CC(=C=O)[C@H]2CO2)cc1